**Tautomeric equilibria, computed (isolated molecules, 298.15 K, ±1.4 kJ/mol)**

tautomer A: tautomer B; ΔH (A to B) (kJ/mol); ΔG (A to B) (kJ/mol)
COC(O)=CC(=O)N(C)CC1CC1: COC(=O)CC(=O)N(C)CC1CC1; -32.5; -34.6
COC(=O)C=C(O)N(C)CC1CC1: COC(=O)CC(=O)N(C)CC1CC1; -18.4; -21.6
CC=C1N=CN=N1: C=Cc1ncn[nH]1; -88.8; -87.8
C=Cc1nnc[nH]1: C=Cc1ncn[nH]1; -23.7; -23.1
C=Cc1nc[nH]n1: C=Cc1ncn[nH]1; 1.4; 0.8
O=c1ncs[nH]1: Oc1ncsn1; -23.2; -18.8